A distorted molecule: computed positions (Å) and forces (eV/Å, ±0.009); atoms in the order of the SMILES, hydrogens last

# CC(=N)OCC(C)(C)C

Energy above the relaxed shape: 5.313 eV

C1: at (2.849, 0.993, 1.895); force (-4.444, -7.966, -8.648)
C2: at (1.351, 1.233, 1.349); force (0.126, 6.151, 6.632)
N3: at (0.548, 2.197, 1.962); force (1.918, -2.637, -2.546)
O4: at (0.836, 0.407, 0.540); force (1.773, -2.485, -0.893)
C5: at (-0.496, 0.467, 0.310); force (-2.984, 0.250, -2.512)
C6: at (-0.914, -0.615, -0.848); force (5.009, -0.098, 4.175)
C7: at (-0.866, -2.139, -0.151); force (3.757, 9.020, 5.727)
C8: at (-2.256, -0.450, -1.057); force (-6.659, 1.636, -7.031)
C9: at (0.058, -0.377, -1.973); force (-0.611, -8.625, 1.330)
H10: at (3.429, 0.981, 0.932); force (0.109, 0.130, 1.243)
H11: at (2.770, -0.102, 2.227); force (0.623, 1.795, 0.127)
H12: at (3.040, 1.680, 2.489); force (2.040, 5.760, 5.561)
H13: at (1.006, 2.920, 2.547); force (0.339, -1.285, -0.546)
H14: at (-0.759, 1.501, 0.054); force (0.184, -0.043, -1.054)
H15: at (-1.099, 0.472, 1.184); force (-0.281, -1.166, 1.399)
H16: at (0.216, -2.038, 0.186); force (-1.101, -1.725, -0.613)
H17: at (-1.431, -1.816, 0.838); force (0.573, -1.768, -2.089)
H18: at (-1.214, -2.758, -0.807); force (-1.782, -4.115, -3.217)
H19: at (-2.861, -1.211, -1.859); force (1.985, 1.179, 2.287)
H20: at (-2.808, -0.452, -0.178); force (-1.225, 0.110, 1.459)
H21: at (-2.524, 0.495, -1.718); force (0.525, -1.090, 1.729)
H22: at (1.107, -0.538, -1.737); force (-0.140, 0.047, 0.284)
H23: at (-0.291, -1.355, -2.589); force (1.333, 1.996, 0.404)
H24: at (-0.060, 0.365, -2.576); force (-1.068, 4.931, -3.208)